Calculated bond dissociation enthalpies (gas phase, 298.15 K, some bonds left out, machine-learned potential, ±0.5 kcal/mol):

**CC(=O)C=C(O)CCN**

| bond | radicals formed | bond dissociation enthalpy (kcal/mol) |
| --- | --- | --- |
| C-C | [CH3] + NCCC(O)=C[C]=O | 87.1 |
| C-C | C[C]=O + [CH]=C(O)CCN | 108.0 |
| C-O | CC(=O)C=[C]CCN + [OH] | 119.5 |
| C-C | [CH2]C(O)=CC(C)=O + [CH2]N | 71.5 |
| C-N | [CH2]CC(O)=CC(C)=O + [NH2] | 86.5 |
| C-H | [CH2]C(=O)C=C(O)CCN + [H] | 96.0 |
| C-H | CC(=O)[C]=C(O)CCN + [H] | 116.1 |
| O-H | CC(=O)C=C([O])CCN + [H] | 94.8 |
| C-H | CC(=O)C=C(O)[CH]CN + [H] | 89.9 |
| C-H | CC(=O)C=C(O)C[CH]N + [H] | 92.1 |
| N-H | CC(=O)C=C(O)CC[NH] + [H] | 100.7 |

**CC(=O)CC=C(C)O**

| bond | radicals formed | bond dissociation enthalpy (kcal/mol) |
| --- | --- | --- |
| C-C | [CH3] + CC(O)=CC[C]=O | 86.7 |
| C-C | C[C]=O + [CH2]C=C(C)O | 70.6 |
| C-C | [CH2]C(C)=O + [CH]=C(C)O | 99.9 |
| C-C | CC(=O)CC=[C]O + [CH3] | 103.5 |
| C-O | C[C]=CCC(C)=O + [OH] | 113.0 |
| C-H | [CH2]C(=O)CC=C(C)O + [H] | 96.2 |
| C-H | CC(=O)[CH]C=C(C)O + [H] | 72.9 |
| C-H | CC(=O)C[C]=C(C)O + [H] | 111.9 |
| C-H | [CH2]C(O)=CCC(C)=O + [H] | 92.0 |
| O-H | CC(=O)CC=C(C)[O] + [H] | 84.7 |